Bond dissociation enthalpies of Fc1scnc1C(F)F (calculated, gas phase, 298.15 K, ±0.5 kcal/mol)

| bond | radicals formed | bond dissociation enthalpy (kcal/mol) |
| --- | --- | --- |
| C-F | fluorine atom ([F]) + FC(F)c1[c]scn1 | 122.9 |
| C-H | Fc1s[c]nc1C(F)F + hydrogen atom ([H]) | 111.4 |
| C-F | F[CH]c1ncsc1F + fluorine atom ([F]) | 108.2 |
| C-C | Fc1[c]ncs1 + F[CH]F | 107.4 |
| C-H | F[C](F)c1ncsc1F + hydrogen atom ([H]) | 102.2 |